Enthalpies of isomers of C10H16N2O2 (calculated, gas phase, 298.15 K, from a machine-learned potential, ±0.2 kcal/mol):

isomer: enthalpy above the lowest of these (kcal/mol)
- N#CCOC(=O)[C@@H]1CCC[C@H](N)CC1: 0.6
- N#CCOC(=O)[C@@H]1CCC[C@@H](N)CC1: 0.0